# Proton affinities of CC=CP(=O)(O)O, calculated (isolated molecules, 298.15 K, from a machine-learned potential, ±1.8 kJ/mol)

| ion formed | atom | proton affinity (kJ/mol) |
| --- | --- | --- |
| CC=CP(O)(O)=[OH+] | O | 874.2 |
| CC=CP(=O)(O)[OH2+] | O | 742.0 |